Bond dissociation enthalpies, calculated (isolated molecules, 298.15 K, some bonds left out, ±2 kJ/mol)

CC(=O)Oc1coc(Cc2ccccc2)c1:

{"bond": "C-O", "radicals_formed": "acetyl radical (C[C]=O) + [O]c1coc(Cc2ccccc2)c1", "bond_dissociation_enthalpy_kj_per_mol": 298}
{"bond": "C-H", "radicals_formed": "CC(=O)Oc1coc([CH]c2ccccc2)c1 + hydrogen atom ([H])", "bond_dissociation_enthalpy_kj_per_mol": 335}
{"bond": "C-C", "radicals_formed": "[CH2]c1cc(OC(C)=O)co1 + phenyl radical ([c]1ccccc1)", "bond_dissociation_enthalpy_kj_per_mol": 368}
{"bond": "C-C", "radicals_formed": "methyl radical ([CH3]) + O=[C]Oc1coc(Cc2ccccc2)c1", "bond_dissociation_enthalpy_kj_per_mol": 399}
{"bond": "C-H", "radicals_formed": "[CH2]C(=O)Oc1coc(Cc2ccccc2)c1 + hydrogen atom ([H])", "bond_dissociation_enthalpy_kj_per_mol": 410}
{"bond": "C-C", "radicals_formed": "CC(=O)Oc1c[c]oc1 + benzyl radical ([CH2]c1ccccc1)", "bond_dissociation_enthalpy_kj_per_mol": 420}
{"bond": "C-O", "radicals_formed": "CC([O])=O + [c]1coc(Cc2ccccc2)c1", "bond_dissociation_enthalpy_kj_per_mol": 438}
{"bond": "C-H", "radicals_formed": "CC(=O)Oc1coc(Cc2c[c]ccc2)c1 + hydrogen atom ([H])", "bond_dissociation_enthalpy_kj_per_mol": 471}
{"bond": "C-H", "radicals_formed": "CC(=O)Oc1coc(Cc2[c]cccc2)c1 + hydrogen atom ([H])", "bond_dissociation_enthalpy_kj_per_mol": 472}
{"bond": "C-H", "radicals_formed": "CC(=O)Oc1coc(Cc2cc[c]cc2)c1 + hydrogen atom ([H])", "bond_dissociation_enthalpy_kj_per_mol": 472}
{"bond": "C-H", "radicals_formed": "CC(=O)Oc1[c]oc(Cc2ccccc2)c1 + hydrogen atom ([H])", "bond_dissociation_enthalpy_kj_per_mol": 506}
{"bond": "C-H", "radicals_formed": "CC(=O)Oc1[c]c(Cc2ccccc2)oc1 + hydrogen atom ([H])", "bond_dissociation_enthalpy_kj_per_mol": 509}

CC(=O)Oc1oc(C(F)(F)F)cc1CN:

{"bond": "C-O", "radicals_formed": "acetyl radical (C[C]=O) + NCc1cc(C(F)(F)F)oc1[O]", "bond_dissociation_enthalpy_kj_per_mol": 235}
{"bond": "C-N", "radicals_formed": "[CH2]c1cc(C(F)(F)F)oc1OC(C)=O + amino radical ([NH2])", "bond_dissociation_enthalpy_kj_per_mol": 317}
{"bond": "C-H", "radicals_formed": "CC(=O)Oc1oc(C(F)(F)F)cc1[CH]N + hydrogen atom ([H])", "bond_dissociation_enthalpy_kj_per_mol": 356}
{"bond": "C-C", "radicals_formed": "methyl radical ([CH3]) + NCc1cc(C(F)(F)F)oc1O[C]=O", "bond_dissociation_enthalpy_kj_per_mol": 404}
{"bond": "C-H", "radicals_formed": "[CH2]C(=O)Oc1oc(C(F)(F)F)cc1CN + hydrogen atom ([H])", "bond_dissociation_enthalpy_kj_per_mol": 412}
{"bond": "N-H", "radicals_formed": "CC(=O)Oc1oc(C(F)(F)F)cc1C[NH] + hydrogen atom ([H])", "bond_dissociation_enthalpy_kj_per_mol": 424}
{"bond": "C-C", "radicals_formed": "CC(=O)Oc1[c]cc(C(F)(F)F)o1 + [CH2]N", "bond_dissociation_enthalpy_kj_per_mol": 440}
{"bond": "C-O", "radicals_formed": "CC([O])=O + NCc1[c]oc(C(F)(F)F)c1", "bond_dissociation_enthalpy_kj_per_mol": 450}
{"bond": "C-C", "radicals_formed": "CC(=O)Oc1o[c]cc1CN + F[C](F)F", "bond_dissociation_enthalpy_kj_per_mol": 485}
{"bond": "C-F", "radicals_formed": "CC(=O)Oc1oc([C](F)F)cc1CN + fluorine atom ([F])", "bond_dissociation_enthalpy_kj_per_mol": 497}
{"bond": "C-H", "radicals_formed": "CC(=O)Oc1oc(C(F)(F)F)[c]c1CN + hydrogen atom ([H])", "bond_dissociation_enthalpy_kj_per_mol": 506}

CC(=O)Oc1oc(CN)cc1C(C)C:

{"bond": "C-O", "radicals_formed": "acetyl radical (C[C]=O) + CC(C)c1cc(CN)oc1[O]", "bond_dissociation_enthalpy_kj_per_mol": 220}
{"bond": "C-N", "radicals_formed": "[CH2]c1cc(C(C)C)c(OC(C)=O)o1 + amino radical ([NH2])", "bond_dissociation_enthalpy_kj_per_mol": 292}
{"bond": "C-C", "radicals_formed": "C[CH]c1cc(CN)oc1OC(C)=O + methyl radical ([CH3])", "bond_dissociation_enthalpy_kj_per_mol": 327}
{"bond": "C-H", "radicals_formed": "CC(=O)Oc1oc([CH]N)cc1C(C)C + hydrogen atom ([H])", "bond_dissociation_enthalpy_kj_per_mol": 338}
{"bond": "C-H", "radicals_formed": "C[C](C)c1cc(CN)oc1OC(C)=O + hydrogen atom ([H])", "bond_dissociation_enthalpy_kj_per_mol": 367}
{"bond": "C-C", "radicals_formed": "methyl radical ([CH3]) + CC(C)c1cc(CN)oc1O[C]=O", "bond_dissociation_enthalpy_kj_per_mol": 397}
{"bond": "C-H", "radicals_formed": "[CH2]C(=O)Oc1oc(CN)cc1C(C)C + hydrogen atom ([H])", "bond_dissociation_enthalpy_kj_per_mol": 412}
{"bond": "N-H", "radicals_formed": "CC(=O)Oc1oc(C[NH])cc1C(C)C + hydrogen atom ([H])", "bond_dissociation_enthalpy_kj_per_mol": 423}
{"bond": "C-H", "radicals_formed": "[CH2]C(C)c1cc(CN)oc1OC(C)=O + hydrogen atom ([H])", "bond_dissociation_enthalpy_kj_per_mol": 426}
{"bond": "C-C", "radicals_formed": "CC(=O)Oc1o[c]cc1C(C)C + [CH2]N", "bond_dissociation_enthalpy_kj_per_mol": 440}
{"bond": "C-O", "radicals_formed": "CC([O])=O + CC(C)c1[c]oc(CN)c1", "bond_dissociation_enthalpy_kj_per_mol": 446}
{"bond": "C-C", "radicals_formed": "CC(=O)Oc1[c]cc(CN)o1 + isopropyl radical (C[CH]C)", "bond_dissociation_enthalpy_kj_per_mol": 459}
{"bond": "C-H", "radicals_formed": "CC(=O)Oc1oc(CN)[c]c1C(C)C + hydrogen atom ([H])", "bond_dissociation_enthalpy_kj_per_mol": 499}

CC(=O)Oc1oc(S)cc1C(F)(F)F:

{"bond": "C-O", "radicals_formed": "acetyl radical (C[C]=O) + [O]c1oc(S)cc1C(F)(F)F", "bond_dissociation_enthalpy_kj_per_mol": 229}
{"bond": "S-H", "radicals_formed": "CC(=O)Oc1oc([S])cc1C(F)(F)F + hydrogen atom ([H])", "bond_dissociation_enthalpy_kj_per_mol": 309}
{"bond": "C-S", "radicals_formed": "CC(=O)Oc1o[c]cc1C(F)(F)F + sulfanyl radical ([SH])", "bond_dissociation_enthalpy_kj_per_mol": 401}
{"bond": "C-C", "radicals_formed": "methyl radical ([CH3]) + O=[C]Oc1oc(S)cc1C(F)(F)F", "bond_dissociation_enthalpy_kj_per_mol": 413}
{"bond": "C-H", "radicals_formed": "[CH2]C(=O)Oc1oc(S)cc1C(F)(F)F + hydrogen atom ([H])", "bond_dissociation_enthalpy_kj_per_mol": 414}
{"bond": "C-O", "radicals_formed": "CC([O])=O + FC(F)(F)c1[c]oc(S)c1", "bond_dissociation_enthalpy_kj_per_mol": 446}
{"bond": "C-C", "radicals_formed": "CC(=O)Oc1[c]cc(S)o1 + F[C](F)F", "bond_dissociation_enthalpy_kj_per_mol": 489}
{"bond": "C-F", "radicals_formed": "CC(=O)Oc1oc(S)cc1[C](F)F + fluorine atom ([F])", "bond_dissociation_enthalpy_kj_per_mol": 507}
{"bond": "C-H", "radicals_formed": "CC(=O)Oc1oc(S)[c]c1C(F)(F)F + hydrogen atom ([H])", "bond_dissociation_enthalpy_kj_per_mol": 509}

CC(=O)c1cc(C2CC2)c(CN)o1:

{"bond": "C-N", "radicals_formed": "[CH2]c1oc(C(C)=O)cc1C1CC1 + amino radical ([NH2])", "bond_dissociation_enthalpy_kj_per_mol": 281}
{"bond": "C-H", "radicals_formed": "CC(=O)c1cc(C2CC2)c([CH]N)o1 + hydrogen atom ([H])", "bond_dissociation_enthalpy_kj_per_mol": 316}
{"bond": "C-C", "radicals_formed": "methyl radical ([CH3]) + NCc1oc([C]=O)cc1C1CC1", "bond_dissociation_enthalpy_kj_per_mol": 361}
{"bond": "C-H", "radicals_formed": "[CH2]C(=O)c1cc(C2CC2)c(CN)o1 + hydrogen atom ([H])", "bond_dissociation_enthalpy_kj_per_mol": 402}
{"bond": "C-H", "radicals_formed": "CC(=O)c1cc([C]2CC2)c(CN)o1 + hydrogen atom ([H])", "bond_dissociation_enthalpy_kj_per_mol": 413}
{"bond": "N-H", "radicals_formed": "CC(=O)c1cc(C2CC2)c(C[NH])o1 + hydrogen atom ([H])", "bond_dissociation_enthalpy_kj_per_mol": 423}
{"bond": "C-C", "radicals_formed": "CC(=O)c1cc(C2CC2)[c]o1 + [CH2]N", "bond_dissociation_enthalpy_kj_per_mol": 436}
{"bond": "C-C", "radicals_formed": "acetyl radical (C[C]=O) + NCc1o[c]cc1C1CC1", "bond_dissociation_enthalpy_kj_per_mol": 446}
{"bond": "C-H", "radicals_formed": "CC(=O)c1cc(C2[CH]C2)c(CN)o1 + hydrogen atom ([H])", "bond_dissociation_enthalpy_kj_per_mol": 458}
{"bond": "C-C", "radicals_formed": "CC(=O)c1c[c]c(CN)o1 + [CH]1CC1", "bond_dissociation_enthalpy_kj_per_mol": 499}
{"bond": "C-H", "radicals_formed": "CC(=O)c1[c]c(C2CC2)c(CN)o1 + hydrogen atom ([H])", "bond_dissociation_enthalpy_kj_per_mol": 503}

CC(=O)c1cc(F)oc1Cl:

{"bond": "C-C", "radicals_formed": "methyl radical ([CH3]) + O=[C]c1cc(F)oc1Cl", "bond_dissociation_enthalpy_kj_per_mol": 361}
{"bond": "C-H", "radicals_formed": "[CH2]C(=O)c1cc(F)oc1Cl + hydrogen atom ([H])", "bond_dissociation_enthalpy_kj_per_mol": 405}
{"bond": "C-Cl", "radicals_formed": "CC(=O)c1[c]oc(F)c1 + chlorine atom ([Cl])", "bond_dissociation_enthalpy_kj_per_mol": 420}
{"bond": "C-C", "radicals_formed": "acetyl radical (C[C]=O) + Fc1c[c]c(Cl)o1", "bond_dissociation_enthalpy_kj_per_mol": 445}
{"bond": "C-H", "radicals_formed": "CC(=O)c1[c]c(F)oc1Cl + hydrogen atom ([H])", "bond_dissociation_enthalpy_kj_per_mol": 516}
{"bond": "C-F", "radicals_formed": "CC(=O)c1c[c]oc1Cl + fluorine atom ([F])", "bond_dissociation_enthalpy_kj_per_mol": 545}

CC(=O)c1cc(O)c(C(C)=O)o1:

{"bond": "C-C", "radicals_formed": "methyl radical ([CH3]) + CC(=O)c1oc([C]=O)cc1O", "bond_dissociation_enthalpy_kj_per_mol": 367}
{"bond": "C-C", "radicals_formed": "CC(=O)c1cc(O)c([C]=O)o1 + methyl radical ([CH3])", "bond_dissociation_enthalpy_kj_per_mol": 377}
{"bond": "O-H", "radicals_formed": "CC(=O)c1cc([O])c(C(C)=O)o1 + hydrogen atom ([H])", "bond_dissociation_enthalpy_kj_per_mol": 383}
{"bond": "C-H", "radicals_formed": "[CH2]C(=O)c1cc(O)c(C(C)=O)o1 + hydrogen atom ([H])", "bond_dissociation_enthalpy_kj_per_mol": 402}
{"bond": "C-H", "radicals_formed": "[CH2]C(=O)c1oc(C(C)=O)cc1O + hydrogen atom ([H])", "bond_dissociation_enthalpy_kj_per_mol": 403}
{"bond": "C-C", "radicals_formed": "acetyl radical (C[C]=O) + CC(=O)c1o[c]cc1O", "bond_dissociation_enthalpy_kj_per_mol": 439}
{"bond": "C-C", "radicals_formed": "CC(=O)c1cc(O)[c]o1 + acetyl radical (C[C]=O)", "bond_dissociation_enthalpy_kj_per_mol": 481}
{"bond": "C-H", "radicals_formed": "CC(=O)c1[c]c(O)c(C(C)=O)o1 + hydrogen atom ([H])", "bond_dissociation_enthalpy_kj_per_mol": 511}
{"bond": "C-O", "radicals_formed": "CC(=O)c1[c]cc(C(C)=O)o1 + hydroxyl radical ([OH])", "bond_dissociation_enthalpy_kj_per_mol": 512}

CC(=O)c1cc(O)oc1S:

{"bond": "O-H", "radicals_formed": "CC(=O)c1cc([O])oc1S + hydrogen atom ([H])", "bond_dissociation_enthalpy_kj_per_mol": 271}
{"bond": "S-H", "radicals_formed": "CC(=O)c1cc(O)oc1[S] + hydrogen atom ([H])", "bond_dissociation_enthalpy_kj_per_mol": 298}
{"bond": "C-C", "radicals_formed": "methyl radical ([CH3]) + O=[C]c1cc(O)oc1S", "bond_dissociation_enthalpy_kj_per_mol": 366}
{"bond": "C-H", "radicals_formed": "[CH2]C(=O)c1cc(O)oc1S + hydrogen atom ([H])", "bond_dissociation_enthalpy_kj_per_mol": 404}
{"bond": "C-S", "radicals_formed": "CC(=O)c1[c]oc(O)c1 + sulfanyl radical ([SH])", "bond_dissociation_enthalpy_kj_per_mol": 407}
{"bond": "C-C", "radicals_formed": "acetyl radical (C[C]=O) + Oc1c[c]c(S)o1", "bond_dissociation_enthalpy_kj_per_mol": 453}
{"bond": "C-O", "radicals_formed": "CC(=O)c1c[c]oc1S + hydroxyl radical ([OH])", "bond_dissociation_enthalpy_kj_per_mol": 496}